**Conformers of CC[C@H]1SCCC[C@H]2SCCCC[C@@H]12, computed (gas phase, atoms numbered as in the SMILES, hydrogens last, ±0.4 kJ/mol)**

| conformer | shape | ΔE (kJ/mol) |
| --- | --- | --- |
| 1 | C1-C2-C3-S4 71° | 0.0 |
| 2 | C1-C2-C3-S4 175° | 1.8 |
| 3 | C1-C2-C3-S4 68° | 2.3 |
| 4 | C1-C2-C3-S4 75° | 6.4 |
| 5 | C1-C2-C3-S4 -179° | 6.9 |